Acidities (computed, isolated molecules, 298.15 K, from a machine-learned potential, ±0.5 kcal/mol)

CN(C)c1ccncc1C(N)=O

ion formed	atom	deprotonation enthalpy (kcal/mol)
CN(C)c1ccncc1C([NH-])=O	N	353.7

CCC(=O)OCC=O

ion formed	atom	deprotonation enthalpy (kcal/mol)
CCC(=O)O[CH-]C=O	C	357.5
C[CH-]C(=O)OCC=O	C	362.6

C=CC(Cl)CO

ion formed	atom	deprotonation enthalpy (kcal/mol)
C=CC(Cl)C[O-]	O	365.1

CC(=O)Nc1cccc(OCS(C)(=O)=O)c1

ion formed	atom	deprotonation enthalpy (kcal/mol)
CC(=O)[N-]c1cccc(OCS(C)(=O)=O)c1	N	336.6
[CH2-]C(=O)Nc1cccc(OCS(C)(=O)=O)c1	C	355.3
CC(=O)Nc1cccc(O[CH-]S(C)(=O)=O)c1	C	355.9
[CH2-]S(=O)(=O)COc1cccc(NC(C)=O)c1	C	356.0